Computed conformers of C=C[C@@H](OC/C=C\O)B(O)O (gas phase, atoms numbered as in the SMILES, hydrogens last, ±0.4 kJ/mol)

conformer  shape                                                                                                                                                    ΔE (kJ/mol)
1          C1-C2-C3-O4 139°; C2-C3-O4-C5 -65°; C3-O4-C5-C6 -68°; O4-C5-C6-C7 103°; C6-C7-O8-H20 -10°; hydrogen bond O11-H···O4 2.09 Å                               0.0
2          C1-C2-C3-O4 127°; C2-C3-O4-C5 -64°; C3-O4-C5-C6 95°; O4-C5-C6-C7 23°; C6-C7-O8-H20 -4°; hydrogen bond O8-H···O4 1.89 Å; hydrogen bond O11-H···O4 2.14 Å  4.3
3          C1-C2-C3-O4 139°; C2-C3-O4-C5 -67°; C3-O4-C5-C6 -67°; O4-C5-C6-C7 103°; C6-C7-O8-H20 -8°; hydrogen bond O11-H···O4 2.13 Å                                4.8